**Computed conformers (isolated molecules, atoms numbered as in the SMILES, hydrogens last, ±0.004 eV)**

O=C(O)C/C=C\OCC1CC1:

conformer: shape | energy above the lowest (eV)
- 1: O1-C2-O3-H12 0°; O1-C2-C4-C5 6°; C2-C4-C5-C6 139°; C5-C6-O7-C8 -158°; C6-O7-C8-C9 72° | 0.000
- 2: O1-C2-O3-H12 0°; O1-C2-C4-C5 -7°; C2-C4-C5-C6 -149°; C5-C6-O7-C8 166°; C6-O7-C8-C9 175° | 0.002
- 3: O1-C2-O3-H12 0°; O1-C2-C4-C5 -5°; C2-C4-C5-C6 -142°; C5-C6-O7-C8 165°; C6-O7-C8-C9 174° | 0.002
- 4: O1-C2-O3-H12 0°; O1-C2-C4-C5 5°; C2-C4-C5-C6 146°; C5-C6-O7-C8 -169°; C6-O7-C8-C9 -178° | 0.006

N/C=C\C=C/O:

- 1: H7-N1-C2-C3 41°; C2-C3-C4-C5 40°; C4-C5-O6-H13 -20° | 0.000
- 2: H7-N1-C2-C3 19°; C2-C3-C4-C5 -51°; C4-C5-O6-H13 -11° | 0.092
- 3: H7-N1-C2-C3 -158°; C2-C3-C4-C5 164°; C4-C5-O6-H13 -7° | 0.133
- 4: H7-N1-C2-C3 154°; C2-C3-C4-C5 -176°; C4-C5-O6-H13 -180° | 0.176
- 5: H7-N1-C2-C3 30°; C2-C3-C4-C5 -36°; C4-C5-O6-H13 -176° | 0.185